## Vibrations of C#C[C@@H]1CCC(=O)[C@@H](Br)C1, C8H9BrO (computed, gas phase, harmonic)

Vibrational wavenumbers, cm⁻¹: 67, 88, 130, 140, 186, 232, 326, 368, 412, 441, 490, 528, 531, 652, 655, 677, 713, 762, 820, 900, 958, 962, 1026, 1048, 1085, 1123, 1147, 1187, 1217, 1273, 1277, 1285, 1322, 1344, 1362, 1374, 1403, 1476, 1480, 1505, 1776, 2175, 3028, 3038, 3049, 3054, 3106, 3108, 3129, 3144, 3463
Zero-point energy: 395.0 kJ/mol
Entropy at 298.15 K (vibrations below 60 cm^-1 counted as 60): 415.6 J/(mol K)
Rotational constants (GHz): 1.342, 0.676, 0.517